Conformers, computed (isolated molecules, atoms numbered as in the SMILES, hydrogens last, ±0.4 kJ/mol)

C1CC[C@@]23CCSCC[C@@H]2C[C@H]3C1

{"conformer": "1", "shape": "differs in other angles", "relative_energy_kj_per_mol": 0.0}
{"conformer": "2", "shape": "differs in other angles", "relative_energy_kj_per_mol": 0.7}
{"conformer": "3", "shape": "C5 on C4 axial; C10 on C4 axial; C11 on C12 axial", "relative_energy_kj_per_mol": 3.3}
{"conformer": "4", "shape": "differs in other angles", "relative_energy_kj_per_mol": 8.6}
{"conformer": "5", "shape": "differs in other angles", "relative_energy_kj_per_mol": 16.1}

C1CC[C@@]23CCSCC[C@H]2C[C@H]3C1

{"conformer": "1", "shape": "C5 on C4 axial; C10 on C4 axial; C11 on C12 axial", "relative_energy_kj_per_mol": 0.0}
{"conformer": "2", "shape": "differs in other angles", "relative_energy_kj_per_mol": 10.8}
{"conformer": "3", "shape": "differs in other angles", "relative_energy_kj_per_mol": 14.0}

O=[N+]([O-])[C@@H]1OCCCS1

{"conformer": "1", "shape": "O1-N2-C4-O5 47°; N2 on C4 axial", "relative_energy_kj_per_mol": 0.0}
{"conformer": "2", "shape": "O1-N2-C4-O5 40°", "relative_energy_kj_per_mol": 13.6}
{"conformer": "3", "shape": "O1-N2-C4-O5 23°", "relative_energy_kj_per_mol": 14.4}
{"conformer": "4", "shape": "O1-N2-C4-O5 41°", "relative_energy_kj_per_mol": 17.9}
{"conformer": "5", "shape": "O1-N2-C4-O5 -158°; N2 on C4 equatorial", "relative_energy_kj_per_mol": 18.6}

N#C[C@@]1([C@@H](C=O)Sc2ccccc2)CO[C@@H](F)N1

{"conformer": "1", "shape": "C2-C3-C4-C5 173°; C3-C4-C5-O6 -114°; C3-C4-S7-C8 130°; C4-S7-C8-C9 101°", "relative_energy_kj_per_mol": 0.0}
{"conformer": "2", "shape": "C2-C3-C4-C5 -172°; C3-C4-C5-O6 -100°; C3-C4-S7-C8 -51°; C4-S7-C8-C9 -87°", "relative_energy_kj_per_mol": 1.6}
{"conformer": "3", "shape": "C2-C3-C4-C5 65°; C3-C4-C5-O6 15°; C3-C4-S7-C8 -70°; C4-S7-C8-C9 105°", "relative_energy_kj_per_mol": 3.8}
{"conformer": "4", "shape": "C2-C3-C4-C5 -66°; C3-C4-C5-O6 -86°; C3-C4-S7-C8 169°; C4-S7-C8-C9 -74°; hydrogen bond N18-H···O6 2.27 Å", "relative_energy_kj_per_mol": 5.1}

N#C[C@@]1([C@@H](C=O)Sc2ccccc2)CO[C@H](F)N1

{"conformer": "1", "shape": "C2-C3-C4-C5 -66°; C3-C4-C5-O6 3°; C3-C4-S7-C8 86°; C4-S7-C8-C9 -120°", "relative_energy_kj_per_mol": 0.0}
{"conformer": "2", "shape": "C2-C3-C4-C5 -70°; C3-C4-C5-O6 2°; C3-C4-S7-C8 97°; C4-S7-C8-C9 52°; hydrogen bond N18-H···O6 2.23 Å", "relative_energy_kj_per_mol": 0.9}
{"conformer": "3", "shape": "C2-C3-C4-C5 -64°; C3-C4-C5-O6 -2°; C3-C4-S7-C8 154°; C4-S7-C8-C9 -68°", "relative_energy_kj_per_mol": 2.8}
{"conformer": "4", "shape": "C2-C3-C4-C5 67°; C3-C4-C5-O6 18°; C3-C4-S7-C8 -71°; C4-S7-C8-C9 109°", "relative_energy_kj_per_mol": 3.2}
{"conformer": "5", "shape": "C2-C3-C4-C5 70°; C3-C4-C5-O6 19°; C3-C4-S7-C8 -65°; C4-S7-C8-C9 105°", "relative_energy_kj_per_mol": 9.2}

CC(=O)c1ccc(C#N)nn1

{"conformer": "1", "shape": "C1-C2-C4-C5 -180°", "relative_energy_kj_per_mol": 0.0}
{"conformer": "2", "shape": "C1-C2-C4-C5 0°", "relative_energy_kj_per_mol": 30.0}